# Conformers of COC(=O)[C@@H]1CCC[C@H](Sc2ccccc2C(=O)O)CC1, calculated (isolated molecules, atoms numbered as in the SMILES, hydrogens last, ±0.004 eV)

| conformer | shape | ΔE (eV) |
| --- | --- | --- |
| 1 | C1-O2-C3-O4 1°; O2-C3-C5-C6 -150°; C8-C9-S10-C11 161°; C9-S10-C11-C12 102°; C15-C16-C17-O18 -144° | 0.000 |
| 2 | C1-O2-C3-O4 -1°; O2-C3-C5-C6 -72°; C8-C9-S10-C11 49°; C9-S10-C11-C12 70°; C15-C16-C17-O18 -130° | 0.042 |
| 3 | C1-O2-C3-O4 0°; O2-C3-C5-C6 -53°; C8-C9-S10-C11 56°; C9-S10-C11-C12 -95°; C15-C16-C17-O18 -47° | 0.046 |
| 4 | C1-O2-C3-O4 0°; O2-C3-C5-C6 65°; C8-C9-S10-C11 66°; C9-S10-C11-C12 62°; C15-C16-C17-O18 -50° | 0.046 |
| 5 | C1-O2-C3-O4 -1°; O2-C3-C5-C6 -80°; C8-C9-S10-C11 68°; C9-S10-C11-C12 -101°; C15-C16-C17-O18 143° | 0.067 |